## Computed electron affinities of radicals (gas phase, 298.15 K, ±0.5 kcal/mol)

radical: anion, electron affinity (kcal/mol)
C#CCC(C[NH])CP(C)C: C#CCC(C[NH-])CP(C)C, 24.2
C=CCC[C](C)C(=O)O: C=CCC[C-](C)C(=O)O, 37.3
N#Cc1cccc(N[CH]C(N)=O)c1: N#Cc1cccc(N[CH-]C(N)=O)c1, 38.7
COC(=O)[CH]CCCC=[N+]=[N-]: COC(=O)[CH-]CCCC=[N+]=[N-], 45.7
C=CC(=O)[CH]Oc1ccccc1: C=CC(=O)[CH-]Oc1ccccc1, 47.1
[O]C1CCNC(F)C1: [O-]C1CCNC(F)C1, 50.2
CC(C)(C)CNC(=O)c1cccc(C[O])c1: CC(C)(C)CNC(=O)c1cccc(C[O-])c1, 57.4
N#Cc1cccc([N]CC(N)=O)c1: N#Cc1cccc([N-]CC(N)=O)c1, 62.7
[O]B(O)C1C=C1C1CC1: [O-]B(O)C1C=C1C1CC1, 67.3
O=[N+]([O-])c1cccnc1[S]: O=[N+]([O-])c1cccnc1[S-], 68.5
CC(C)(C)C[N]C(=O)c1cccc(CO)c1: CC(C)(C)C[N-]C(=O)c1cccc(CO)c1, 71.1
[C]#CCC(CN)CP(C)C: [C-]#CCC(CN)CP(C)C, 72.0
C=CCCC(C)C([O])=O: C=CCCC(C)C(=O)[O-], 80.2
N#Cc1cccc(NCC([NH])=O)c1: N#Cc1cccc(NCC([NH-])=O)c1, 84.4